Electron affinities of radicals (computed, isolated molecules, 298.15 K, ±2 kJ/mol)

{"radical": "COC[C]1CCCC1=O", "anion": "COC[C-]1CCCC1=O", "electron_affinity_kj_per_mol": 184}
{"radical": "COCC1CC[CH]C1=O", "anion": "COCC1CC[CH-]C1=O", "electron_affinity_kj_per_mol": 173}